Calculated molecules in contact (isolated molecules, best geometry found, against the relaxed molecules far apart, from a machine-learned potential, ±0.1 kcal/mol)

pair: energy gained on contact (kcal/mol); closest contact
FCC1CC1 with CN(C)C: 4.2; H···H 2.51 Å
C/[N+]([O-])=C/CF with CNC(C)=O: 8.1; H···O 2.34 Å
C[NH3+] with C1CCCCC1: 2.6; H···H 1.92 Å
FC1=CCC1 with OC=O: 4.3; C···H 2.27 Å
NC(N)=O with NC(N)=O: 14.2; H···O 1.84 Å
[C-]#[N+]CB(O)O with c1cnc[nH]1: 2.2; C···H 2.15 Å
CCCC#CBr with Clc1ccccc1: 4.7; H···C 2.89 Å
CC(=O)CS with CC: 2.6; H···H 2.48 Å